**Heats of reaction, computed (isolated molecules, 298.15 K, from a machine-learned potential, ±0.02 eV)**

reaction	ΔH (eV)
CP(C)CC=[N+]=[N-] + ClCl = CP(CCl)CC=[N+]=[N-] + Cl	-1.194
CP(C)CC=[N+]=[N-] + C = CC=[N+]=[N-] + CP(C)C	0.105
CP(C)CC=[N+]=[N-] + C = C=[N+]=[N-] + CCP(C)C	0.153
CP(C)CC=[N+]=[N-] + ClCl = CP(C)C(Cl)C=[N+]=[N-] + Cl	-1.270
CP(C)CC=[N+]=[N-] + O = CP(C)CCO + N#N	-2.486
OCc1noc(F)n1 = O=Cc1noc(F)n1 + [H][H]	0.973
OCc1noc(F)n1 + ClCl = OC(Cl)c1noc(F)n1 + Cl	-1.311
OCc1noc(F)n1 + C = CO + Cc1noc(F)n1	0.099
OCCPCCF + ClCl = OC(Cl)CPCCF + Cl	-1.490
OCCPCCF = C=CPCCF + O	0.375
OCCPCCF = O=CCPCCF + [H][H]	0.656
OCCPCCF + C = CCPCCO + CF	0.270
OCCPCCF + C = CCF + CPCCO	0.054
OCCPCCF + ClCl = OCC(Cl)PCCF + Cl	-1.279